Reaction energies (computed, gas phase, 298.15 K, from a machine-learned potential, ±0.7 kcal/mol):

reaction	heat of reaction (kcal/mol)
C=COCC(=C)CC(=O)O + methylamine (CN) → C=COCC(=C)CC(=O)NC + water (O)	-7.1
C=COCC(=C)CC(=O)O + hydrogen chloride (Cl) → C=COCC(C)(Cl)CC(=O)O	-17.2
CC(=O)Oc1cccc(C=CCF)c1 + hydrogen bromide (Br) → CC(=O)Oc1cccc(C(Br)CCF)c1	-16.3
CC(=O)Oc1cccc(C=CCF)c1 + bromine (BrBr) → CC(=O)Oc1cccc(C(Br)C(Br)CF)c1	-25.0
CC(=O)NC1C=C(c2ccc(C)cc2)C1 + nitric acid (O[N+](=O)[O-]) → CC(=O)NC1C=C(c2ccc(C)c([N+](=O)[O-])c2)C1 + water (O)	-28.4
CC(=O)NC1C=C(c2ccc(C)cc2)C1 + chlorine (ClCl) → CC(=O)NC1C=C(c2ccc(C)c(Cl)c2)C1 + hydrogen chloride (Cl)	-30.2
CC(=O)OCOC(=O)CN + methane (C) → CC(=O)OCOC(C)=O + methylamine (CN)	4.3
CC(=O)OCOC(=O)CN + water (O) → acetic acid (CC(=O)O) + NCC(=O)OCO	-1.6
COC(O)(S)CC1CCC1 + methane (C) → methylcyclobutane (CC1CCC1) + COC(C)(O)S	2.5
COC(O)(S)CC1CCC1 + chlorine (ClCl) → OC(S)(CC1CCC1)OCCl + hydrogen chloride (Cl)	-30.3
COc1cccc2ccc(C(N)=O)cc12 + nitric acid (O[N+](=O)[O-]) → COc1cccc2cc([N+](=O)[O-])c(C(N)=O)cc12 + water (O)	-24.8
COc1cccc2ccc(C(N)=O)cc12 + chlorine (ClCl) → COc1ccc(Cl)c2ccc(C(N)=O)cc12 + hydrogen chloride (Cl)	-28.6
O=CCOC(=O)Cc1ccccc1 + nitric acid (O[N+](=O)[O-]) → O=CCOC(=O)Cc1cccc([N+](=O)[O-])c1 + water (O)	-30.5
O=CCOC(=O)Cc1ccccc1 + hydrogen ([H][H]) → O=C(Cc1ccccc1)OCCO	-20.9
C=CCOCNC(C)=O + hydrogen bromide (Br) → CC(=O)NCOCCCBr	-17.5
C=CCOCNC(C)=O + water (O) → CC(=O)NCOCCCO	-9.1
COCC(C)C[N+](=O)[O-] + methane (C) → CCC[N+](=O)[O-] + CCOC	4.4
COCC(C)C[N+](=O)[O-] + chlorine (ClCl) → CC(COCCl)C[N+](=O)[O-] + hydrogen chloride (Cl)	-32.1
CS(=O)(=O)CC=Cc1cccc(S(C)(=O)=O)c1 + water (O) → CS(=O)(=O)CCC(O)c1cccc(S(C)(=O)=O)c1	-8.1
CS(=O)(=O)CC=Cc1cccc(S(C)(=O)=O)c1 + hydrogen chloride (Cl) → CS(=O)(=O)CC(Cl)Cc1cccc(S(C)(=O)=O)c1	-11.0
c1cnc2nsnc2c1 + nitric acid (O[N+](=O)[O-]) → O=[N+]([O-])c1ccc2nsnc2n1 + water (O)	-26.5
c1cnc2nsnc2c1 + chlorine (ClCl) → Clc1cnc2nsnc2c1 + hydrogen chloride (Cl)	-27.7
C=C(c1ccc(F)cc1)C1CO1 + methane (C) → C=Cc1ccc(F)cc1 + methyloxirane (CC1CO1)	4.5
C=C(c1ccc(F)cc1)C1CO1 + water (O) → CC(O)(c1ccc(F)cc1)C1CO1	-12.3